Computed conformers (isolated molecules, atoms numbered as in the SMILES, hydrogens last, ±0.1 kcal/mol)

CC(=O)N[C@H]1CCCCC[C@H]1OC(=O)c1ncncn1:

conformer: shape | relative energy (kcal/mol)
- 1: C1-C2-N4-C5 -179°; C2-N4-C5-C6 91°; C10-C11-O12-C13 -164°; C11-O12-C13-O14 1°; O12-C13-C15-N16 -145°; hydrogen bond N4-H···O14 2.09 Å | 0.00
- 2: C1-C2-N4-C5 -175°; C2-N4-C5-C6 84°; C10-C11-O12-C13 -92°; C11-O12-C13-O14 13°; O12-C13-C15-N16 41° | 0.41
- 3: C1-C2-N4-C5 179°; C2-N4-C5-C6 156°; C10-C11-O12-C13 -83°; C11-O12-C13-O14 1°; O12-C13-C15-N16 -154° | 1.60
- 4: C1-C2-N4-C5 172°; C2-N4-C5-C6 143°; C10-C11-O12-C13 -156°; C11-O12-C13-O14 11°; O12-C13-C15-N16 -174° | 1.85

CC(=O)N[C@H]1CCCCC[C@@H]1OC(=O)c1ncncn1:

- 1: C1-C2-N4-C5 177°; C2-N4-C5-C6 76°; C10-C11-O12-C13 139°; C11-O12-C13-O14 4°; O12-C13-C15-N16 -143°; hydrogen bond N4-H···O14 2.16 Å | 0.00
- 2: C1-C2-N4-C5 179°; C2-N4-C5-C6 81°; C10-C11-O12-C13 139°; C11-O12-C13-O14 2°; O12-C13-C15-N16 -140°; hydrogen bond N4-H···O14 2.19 Å | 0.43
- 3: C1-C2-N4-C5 168°; C2-N4-C5-C6 140°; C10-C11-O12-C13 141°; C11-O12-C13-O14 -8°; O12-C13-C15-N16 30° | 1.39
- 4: C1-C2-N4-C5 -176°; C2-N4-C5-C6 -60°; C10-C11-O12-C13 83°; C11-O12-C13-O14 -1°; O12-C13-C15-N16 2° | 2.50
- 5: C1-C2-N4-C5 -175°; C2-N4-C5-C6 -63°; C10-C11-O12-C13 82°; C11-O12-C13-O14 -1°; O12-C13-C15-N16 21° | 3.02

O=C(NCC(F)(F)F)c1cccc(Cl)c1:

- 1: O1-C2-N3-C4 5°; C2-N3-C4-C5 103°; N3-C4-C5-F6 -60°; O1-C2-C9-C10 -24° | 0.00
- 2: O1-C2-N3-C4 2°; C2-N3-C4-C5 114°; N3-C4-C5-F6 -61°; O1-C2-C9-C10 -154° | 0.03
- 3: O1-C2-N3-C4 150°; C2-N3-C4-C5 -82°; N3-C4-C5-F6 -59°; O1-C2-C9-C10 -44° | 4.19
- 4: O1-C2-N3-C4 -154°; C2-N3-C4-C5 -135°; N3-C4-C5-F6 -57°; O1-C2-C9-C10 42° | 4.39

CS(=O)(=O)[C@H]1C=C(C(N)=O)C1:

- 1: C1-S2-C5-C6 -172°; C6-C7-C8-N9 15°; C7-C8-N9-H17 18° | 0.00
- 2: C1-S2-C5-C6 -48°; C6-C7-C8-N9 -6°; C7-C8-N9-H17 -174° | 0.54
- 3: C1-S2-C5-C6 73°; C6-C7-C8-N9 21°; C7-C8-N9-H17 21° | 0.72